**Conformers (calculated, gas phase, atoms numbered as in the SMILES, hydrogens last, ±0.4 kJ/mol)**

CS[C@]1(C)CCCO[C@@H](CO)C1:

conformer,shape,energy above the lowest (kJ/mol)
1,C1-S2-C3-C4 -50°; O8-C9-C10-O11 -56°; C9-C10-O11-H28 51°,0.0
2,C1-S2-C3-C4 72°; O8-C9-C10-O11 -56°; C9-C10-O11-H28 48°; hydrogen bond O11-H···O8 2.22 Å,1.3
3,C1-S2-C3-C4 -50°; O8-C9-C10-O11 57°; C9-C10-O11-H28 -53°,3.4
4,C1-S2-C3-C4 -171°; O8-C9-C10-O11 -56°; C9-C10-O11-H28 49°; hydrogen bond O11-H···O8 2.22 Å,3.8
5,C1-S2-C3-C4 50°; O8-C9-C10-O11 -59°; C9-C10-O11-H28 53°,6.0

CS[C@]1(C)CNc2c(C(F)F)c(O)c(F)c(C(C)=O)c21:

conformer,shape,energy above the lowest (kJ/mol)
1,C1-S2-C3-C4 179°; C7-C8-C9-F10 -69°; C8-C12-O13-H31 179°; C14-C16-C17-C18 -67°,0.0
2,C1-S2-C3-C4 -178°; C7-C8-C9-F10 68°; C8-C12-O13-H31 179°; C14-C16-C17-C18 -68°,1.2
3,C1-S2-C3-C4 -13°; C7-C8-C9-F10 -50°; C8-C12-O13-H31 180°; C14-C16-C17-C18 -63°,4.4
4,C1-S2-C3-C4 -173°; C7-C8-C9-F10 -46°; C8-C12-O13-H31 -178°; C14-C16-C17-C18 106°,6.0
5,C1-S2-C3-C4 48°; C7-C8-C9-F10 -48°; C8-C12-O13-H31 179°; C14-C16-C17-C18 -68°,9.0

CS[C@]1(C)NC[C@@H](CCO)[C@]1(F)C(F)(F)C=O:

conformer,shape,energy above the lowest (kJ/mol)
1,C1-S2-C3-C4 158°; C6-C7-C8-C9 -148°; C7-C8-C9-O10 54°; C8-C9-O10-H32 -93°; C7-C11-C13-F14 -176°; hydrogen bond O10-H···O17 2.09 Å,0.0
2,C1-S2-C3-C4 154°; C6-C7-C8-C9 67°; C7-C8-C9-O10 -173°; C8-C9-O10-H32 62°; C7-C11-C13-F14 -178°,8.1
3,C1-S2-C3-C4 66°; C6-C7-C8-C9 -82°; C7-C8-C9-O10 58°; C8-C9-O10-H32 -177°; C7-C11-C13-F14 -48°,15.4
4,C1-S2-C3-C4 -23°; C6-C7-C8-C9 -58°; C7-C8-C9-O10 -176°; C8-C9-O10-H32 -58°; C7-C11-C13-F14 74°,16.6
5,C1-S2-C3-C4 -52°; C6-C7-C8-C9 -61°; C7-C8-C9-O10 -56°; C8-C9-O10-H32 -62°; C7-C11-C13-F14 56°,18.6

CS[C@]1(C)c2nc(N)nnc2[C@]1(F)Br:

conformer,shape,energy above the lowest (kJ/mol)
1,C1-S2-C3-C4 159°; N6-C7-N8-H21 170°,0.0
2,C1-S2-C3-C4 64°; N6-C7-N8-H21 11°,3.1
3,C1-S2-C3-C4 -55°; N6-C7-N8-H21 -13°,4.2